Computed positions (Å) and forces (eV/Å, ±0.009), one bond to hydrogen stretched or pressed. Atoms in the order of the SMILES, hydrogens last

molecule,bond,relaxed length (Å),length (Å),"force on H, away from its neighbour (eV/Å)",energy above the relaxed shape (eV)
C#C/C=C/C=N\C=C,C5–H12,1.088,1.305,-3.941,0.525

C#C/C=C/C=N\C=C:

15
positions, forces
C 3.118 -0.453 -2.733 -0.005 0.000 0.013
C 2.574 -0.062 -1.728 -0.002 -0.014 -0.024
C 1.957 0.415 -0.541 0.002 -0.013 -0.040
C 0.687 0.128 -0.196 0.250 0.211 0.198
C 0.129 0.663 1.038 1.773 1.908 2.047
N -1.052 0.519 1.527 0.546 0.166 -0.032
C -2.013 -0.235 0.853 -0.074 -0.034 -0.031
C -3.226 -0.391 1.391 0.024 0.009 -0.004
H 3.589 -0.802 -3.618 0.002 0.001 0.000
H 2.556 1.045 0.105 -0.026 -0.004 0.020
H 0.095 -0.501 -0.844 -0.056 -0.013 0.009
H 0.950 1.393 1.742 -2.440 -2.216 -2.161
H -1.784 -0.690 -0.105 0.008 0.000 0.003
H -3.985 -0.967 0.886 0.004 -0.005 0.000
H -3.458 0.063 2.343 -0.004 0.002 0.004